Isomers, calculated (isolated molecules, 298.15 K, ±0.3 kcal/mol)

C9H10OS

isomer: ΔH relative to the lowest isomer listed (kcal/mol)
C=C/C=C(\O)Cc1cccs1: 0.0
C=C/C=C(/O)Cc1cccs1: 1.4

C16H19N3O4

CCO/C(=N/OCCO)c1cc2c(C)cc(C(C)=O)cc2nn1: 0.0
CCO/C(=N\OCCO)c1cc2c(C)cc(C(C)=O)cc2nn1: 0.8

C5H10OSi

CO/C=C/C=C/[SiH3]: 0.0
CO/C=C/C=C\[SiH3]: 1.3
CO/C=C\C=C\[SiH3]: 1.8
CO/C=C\C=C/[SiH3]: 3.3

C8H12F2N2O3

O/N=C/[C@@H]1N[C@@H]2C[C@@H](C(F)F)OC[C@@H]2O1: 0.0
O/N=C/[C@@H]1N[C@@H]2C[C@H](C(F)F)OC[C@@H]2O1: 0.2
O/N=C/[C@@H]1N[C@@H]2C[C@@H](C(F)F)OC[C@H]2O1: 5.8
O/N=C/[C@@H]1N[C@H]2C[C@H](C(F)F)OC[C@@H]2O1: 8.1

C5H6F3NO2

CC(=O)O[N@@]1C[C@@H]1C(F)(F)F: 0.0
CC(=O)O[N@@]1C[C@H]1C(F)(F)F: 2.7

C12H13F3O3

O[C@H](C[C@H]1CO1)[C@@H](O)c1ccc(C(F)(F)F)cc1: 0.0
O[C@H](C[C@@H]1CO1)[C@@H](O)c1ccc(C(F)(F)F)cc1: 0.1
O[C@@H](C[C@@H]1CO1)[C@@H](O)c1ccc(C(F)(F)F)cc1: 0.4
O[C@@H](C[C@H]1CO1)[C@@H](O)c1ccc(C(F)(F)F)cc1: 0.6

C14H25N3O4

CC[C@@H]1CCC[C@@H]2C[C@@H](O)N(C(=O)OC)[C@@](N)(C(N)=O)[C@@H]12: 0.0
CC[C@@H]1CCC[C@@H]2C[C@H](O)N(C(=O)OC)[C@@](N)(C(N)=O)[C@@H]12: 3.6
CC[C@@H]1CCC[C@@H]2C[C@@H](O)N(C(=O)OC)[C@](N)(C(N)=O)[C@@H]12: 3.7
CC[C@@H]1CCC[C@@H]2C[C@@H](O)N(C(=O)OC)[C@](N)(C(N)=O)[C@H]12: 8.2

C15H22N2

C=C[C@@H](C[C@H](C=C)N(C)C)c1ccc(N)cc1: 0.0
C=C[C@H](C[C@H](C=C)N(C)C)c1ccc(N)cc1: 0.5